# Conformers (calculated, gas phase, atoms numbered as in the SMILES, hydrogens last, machine-learned potential, ±0.1 kcal/mol)

## CC(C)(C)[C@H](Cl)CCCO

conformer	shape	relative energy (kcal/mol)
1	C1-C2-C5-Cl6 -176°; C2-C5-C7-C8 -177°; C5-C7-C8-C9 53°; C7-C8-C9-O10 53°; C8-C9-O10-H27 176°	0.00
2	C1-C2-C5-Cl6 65°; C2-C5-C7-C8 -171°; C5-C7-C8-C9 177°; C7-C8-C9-O10 -63°; C8-C9-O10-H27 179°	0.12
3	C1-C2-C5-Cl6 -58°; C2-C5-C7-C8 -172°; C5-C7-C8-C9 176°; C7-C8-C9-O10 60°; C8-C9-O10-H27 64°	0.62
4	C1-C2-C5-Cl6 -172°; C2-C5-C7-C8 -149°; C5-C7-C8-C9 -62°; C7-C8-C9-O10 -58°; C8-C9-O10-H27 80°	0.79
5	C1-C2-C5-Cl6 -175°; C2-C5-C7-C8 -170°; C5-C7-C8-C9 177°; C7-C8-C9-O10 -178°; C8-C9-O10-H27 -61°	0.92

## CC(C)(C)[C@H](Cl)CC[Si](C)(C)C

conformer	shape	relative energy (kcal/mol)
1	C1-C2-C5-Cl6 -57°; C2-C5-C7-C8 -170°; C5-C7-C8-Si9 176°; C7-C8-Si9-C10 179°	0.00
2	C1-C2-C5-Cl6 65°; C2-C5-C7-C8 -174°; C5-C7-C8-Si9 61°; C7-C8-Si9-C10 -82°	0.56
3	C1-C2-C5-Cl6 174°; C2-C5-C7-C8 62°; C5-C7-C8-Si9 167°; C7-C8-Si9-C10 57°	2.19
4	C1-C2-C5-Cl6 180°; C2-C5-C7-C8 -97°; C5-C7-C8-Si9 175°; C7-C8-Si9-C10 -180°	2.43
5	C1-C2-C5-Cl6 63°; C2-C5-C7-C8 -173°; C5-C7-C8-Si9 -95°; C7-C8-Si9-C10 105°	2.87

## CC(C)(C)[C@H](Cl)CCc1ccncc1

conformer	shape	relative energy (kcal/mol)
1	C1-C2-C5-Cl6 -174°; C2-C5-C7-C8 -172°; C5-C7-C8-C9 58°; C7-C8-C9-C10 -105°	0.00
2	C1-C2-C5-Cl6 66°; C2-C5-C7-C8 -169°; C5-C7-C8-C9 -179°; C7-C8-C9-C10 87°	0.96
3	C1-C2-C5-Cl6 -69°; C2-C5-C7-C8 61°; C5-C7-C8-C9 168°; C7-C8-C9-C10 -89°	3.20

## CC(C)(C)CC[C@H](Cl)C(C)(C)C

conformer	shape	relative energy (kcal/mol)
1	C1-C2-C5-C6 -65°; C2-C5-C6-C7 178°; C5-C6-C7-Cl8 -69°; C6-C7-C9-C10 -63°	0.00
2	C1-C2-C5-C6 57°; C2-C5-C6-C7 -92°; C5-C6-C7-Cl8 -67°; C6-C7-C9-C10 58°	1.65
3	C1-C2-C5-C6 -54°; C2-C5-C6-C7 -158°; C5-C6-C7-Cl8 66°; C6-C7-C9-C10 -49°	2.12
4	C1-C2-C5-C6 -65°; C2-C5-C6-C7 176°; C5-C6-C7-Cl8 -132°; C6-C7-C9-C10 -56°	2.51

## CC(C)(C)CC[C@H](Cl)C1CC1

conformer	shape	relative energy (kcal/mol)
1	C1-C2-C5-C6 62°; C2-C5-C6-C7 -177°; C5-C6-C7-Cl8 -63°; C6-C7-C9-C10 -156°	0.00
2	C1-C2-C5-C6 180°; C2-C5-C6-C7 177°; C5-C6-C7-Cl8 -173°; C6-C7-C9-C10 -164°	0.37
3	C1-C2-C5-C6 66°; C2-C5-C6-C7 -171°; C5-C6-C7-Cl8 69°; C6-C7-C9-C10 -152°	0.55
4	C1-C2-C5-C6 61°; C2-C5-C6-C7 -177°; C5-C6-C7-Cl8 -65°; C6-C7-C9-C10 82°	0.94
5	C1-C2-C5-C6 -61°; C2-C5-C6-C7 -179°; C5-C6-C7-Cl8 66°; C6-C7-C9-C10 165°	1.43

## CC(C)(C)CC[C@H](Cl)[C@H]1CO1

conformer	shape	relative energy (kcal/mol)
1	C1-C2-C5-C6 -179°; C2-C5-C6-C7 -179°; C5-C6-C7-Cl8 -66°; C6-C7-C9-C10 -146°	0.00
2	C1-C2-C5-C6 61°; C2-C5-C6-C7 178°; C5-C6-C7-Cl8 -177°; C6-C7-C9-C10 -155°	0.45
3	C1-C2-C5-C6 61°; C2-C5-C6-C7 -177°; C5-C6-C7-Cl8 64°; C6-C7-C9-C10 -139°	0.75
4	C1-C2-C5-C6 55°; C2-C5-C6-C7 -95°; C5-C6-C7-Cl8 -68°; C6-C7-C9-C10 -145°	1.50
5	C1-C2-C5-C6 -61°; C2-C5-C6-C7 -179°; C5-C6-C7-Cl8 -65°; C6-C7-C9-C10 96°	1.99